Distorted molecules, calculated positions (Å) and forces (eV/Å, ±0.009). Atoms in the order of the SMILES, hydrogens last

C=C[C@@H](C(F)F)[S@](C)=O:

Energy above the relaxed shape: 4.001 eV

C1: at (-0.272, -1.509, 1.839); force (1.849, -7.497, 14.649)
C2: at (-0.489, -0.933, 0.859); force (-2.768, 6.865, -13.315)
C3: at (0.532, -0.546, -0.148); force (3.288, 0.107, -0.525)
C4: at (0.150, -0.556, -1.652); force (-1.003, -5.007, 4.534)
F5: at (-1.070, -0.182, -1.738); force (-3.209, 2.746, -0.890)
F6: at (0.004, -1.912, -1.892); force (0.610, -1.395, -0.447)
S7: at (1.293, 1.157, 0.136); force (-5.940, -2.979, 9.310)
C8: at (-0.293, 2.086, 0.151); force (-1.871, -7.030, -0.876)
O9: at (1.813, 1.583, -1.022); force (5.323, 3.055, -9.738)
H10: at (0.670, -1.747, 2.126); force (3.084, -0.808, 0.738)
H11: at (-0.942, -1.787, 2.675); force (-0.240, 0.253, -1.084)
H12: at (-1.494, -0.830, 0.675); force (-2.179, 1.164, -1.227)
H13: at (1.443, -1.285, 0.016); force (-1.583, 1.582, -0.602)
H14: at (0.752, -0.302, -2.410); force (2.415, 2.244, -2.198)
H15: at (-1.090, 1.639, 0.719); force (0.203, 0.088, 1.586)
H16: at (-0.085, 2.995, 0.343); force (1.285, 6.371, 1.535)
H17: at (-0.848, 1.965, -0.756); force (0.735, 0.238, -1.452)

CC(=O)C[C@@H](C#N)CC1CC1:

Energy above the relaxed shape: 1.571 eV

C1: at (1.219, 3.467, -0.031); force (4.797, -0.265, 0.594)
C2: at (0.514, 2.248, 0.238); force (-1.085, -2.120, 2.084)
O3: at (0.378, 1.844, 1.405); force (-0.035, 0.218, -2.064)
C4: at (-0.085, 1.530, -0.998); force (-2.005, 1.181, 2.496)
C5: at (-0.780, 0.227, -0.591); force (1.577, -0.527, -2.984)
C6: at (-1.705, -0.222, -1.692); force (2.890, 1.441, 3.731)
N7: at (-2.369, -0.574, -2.531); force (-2.230, -1.136, -2.822)
C8: at (0.294, -0.827, -0.342); force (-1.654, -2.289, -1.111)
C9: at (-0.332, -2.115, 0.198); force (-1.445, -0.590, -4.441)
C10: at (-0.663, -2.277, 1.582); force (-7.138, 0.808, 3.337)
C11: at (0.378, -3.036, 1.096); force (4.532, -3.321, -0.401)
H12: at (0.735, 4.107, -0.642); force (-1.914, 2.068, -2.021)
H13: at (2.173, 3.199, -0.651); force (-1.435, 0.335, 1.060)
H14: at (1.571, 4.012, 0.864); force (-0.351, -0.555, -0.346)
H15: at (-0.859, 2.269, -1.309); force (0.597, -0.448, -0.374)
H16: at (0.666, 1.405, -1.720); force (0.789, -0.173, -1.198)
H17: at (-1.299, 0.321, 0.289); force (-1.479, 0.589, 1.983)
H18: at (0.812, -1.054, -1.290); force (0.081, 0.213, 0.501)
H19: at (0.937, -0.535, 0.420); force (1.424, 1.091, 1.034)
H20: at (-1.053, -2.642, -0.537); force (1.305, 1.009, 1.153)
H21: at (-1.705, -2.813, 1.828); force (2.434, 1.285, -0.528)
H22: at (-0.541, -1.413, 2.185); force (0.417, 0.445, 0.781)
H23: at (0.200, -4.157, 0.990); force (0.723, 1.766, 0.102)
H24: at (1.379, -2.661, 1.442); force (-0.794, -1.023, -0.565)

N=C(C[C@@H]1CO1)c1ccc(C(F)(F)F)cc1:

Energy above the relaxed shape: 0.585 eV

N1: at (2.707, 0.924, -0.465); force (-0.811, 1.298, -1.727)
C2: at (1.424, 0.930, -0.545); force (1.116, -0.737, 2.360)
C3: at (0.760, 1.771, -1.563); force (-1.059, -0.898, -1.317)
C4: at (0.749, 1.017, -2.925); force (0.638, 1.518, 1.462)
C5: at (-0.311, 1.335, -3.871); force (1.597, -1.309, -1.777)
O6: at (-0.303, 0.123, -3.108); force (-0.563, -0.720, -0.007)
C7: at (0.605, 0.135, 0.466); force (0.052, 0.785, -1.289)
C8: at (1.001, -0.006, 1.795); force (0.174, 0.243, -0.621)
C9: at (0.191, -0.741, 2.651); force (2.921, 0.847, 2.392)
C10: at (-0.921, -1.363, 2.260); force (-2.723, -0.465, -2.946)
C11: at (-1.815, -2.131, 3.173); force (1.590, 2.462, 1.652)
F12: at (-2.764, -1.312, 3.717); force (0.432, -0.527, -0.107)
F13: at (-2.417, -3.086, 2.587); force (-1.181, -2.030, -0.837)
F14: at (-1.062, -2.604, 4.196); force (-0.699, -0.202, -0.057)
C15: at (-1.360, -1.214, 0.905); force (1.875, 1.116, 0.251)
C16: at (-0.586, -0.431, 0.004); force (-0.629, -1.206, 2.348)
H17: at (3.056, 0.339, 0.247); force (0.276, -0.988, 1.047)
H18: at (1.310, 2.683, -1.712); force (0.237, 0.365, 0.107)
H19: at (-0.292, 1.979, -1.298); force (0.536, 0.049, -0.053)
H20: at (1.759, 0.720, -3.215); force (-0.387, -0.157, -0.294)
H21: at (-1.058, 2.031, -3.637); force (-0.919, 0.839, 0.344)
H22: at (-0.081, 1.147, -4.942); force (-0.416, 0.368, 0.805)
H23: at (1.931, 0.464, 2.148); force (-0.631, -0.280, -0.127)
H24: at (0.556, -0.828, 3.694); force (-0.501, -0.032, -0.685)
H25: at (-2.251, -1.664, 0.557); force (-0.730, -0.444, -0.154)
H26: at (-0.903, -0.316, -0.999); force (-0.192, 0.106, -0.769)

CC(=O)CC(O)CC(C)=O:

Energy above the relaxed shape: 0.251 eV

C1: at (-1.891, 0.569, 2.909); force (0.018, -0.037, 0.022)
C2: at (-0.784, -0.220, 2.265); force (-0.135, 0.079, -0.005)
O3: at (-0.031, -0.911, 2.922); force (0.031, 0.001, 0.028)
C4: at (-0.661, -0.112, 0.763); force (0.860, 0.184, 0.208)
C5: at (0.681, -0.706, 0.262); force (-4.715, -2.713, -2.666)
O6: at (0.646, -2.135, 0.508); force (0.482, 0.842, 0.210)
C7: at (0.725, -0.624, -1.280); force (0.559, 0.375, 0.658)
C8: at (0.957, 0.779, -1.790); force (0.006, -0.043, -0.117)
C9: at (1.131, 0.920, -3.280); force (0.012, 0.025, -0.011)
O10: at (1.013, 1.738, -1.048); force (0.016, -0.032, -0.005)
H11: at (-1.952, 0.332, 3.966); force (-0.012, 0.003, 0.010)
H12: at (-1.698, 1.633, 2.779); force (0.005, 0.014, -0.003)
H13: at (-2.840, 0.351, 2.419); force (-0.009, 0.004, -0.003)
H14: at (-0.711, 0.941, 0.483); force (-0.084, 0.063, 0.040)
H15: at (-1.533, -0.608, 0.324); force (0.266, -0.112, -0.095)
H16: at (1.469, -0.246, 0.687); force (2.728, 1.466, 1.488)
H17: at (0.636, -2.201, 1.470); force (-0.007, -0.125, 0.028)
H18: at (-0.171, -1.030, -1.760); force (-0.025, -0.015, 0.292)
H19: at (1.550, -1.253, -1.621); force (0.020, -0.003, -0.071)
H20: at (1.216, 1.969, -3.543); force (-0.004, 0.020, -0.021)
H21: at (2.029, 0.388, -3.593); force (-0.013, 0.002, 0.007)
H22: at (0.290, 0.467, -3.804); force (0.001, 0.003, 0.003)

C#Cc1ccc([C@@H]2CO2)o1:

Energy above the relaxed shape: 0.528 eV

C1: at (1.608, 0.144, -3.866); force (-3.370, 1.014, 6.226)
C2: at (1.009, 0.331, -2.779); force (2.149, -0.737, -3.923)
C3: at (0.337, 0.495, -1.566); force (-0.625, 0.014, 1.631)
C4: at (-0.791, 1.223, -1.212); force (1.942, -2.024, 1.903)
C5: at (-0.991, 0.966, 0.211); force (0.490, -0.394, -0.433)
C6: at (-0.025, 0.080, 0.605); force (1.689, 0.588, -1.246)
C7: at (0.419, -0.486, 1.902); force (-3.592, -0.277, -0.247)
C8: at (-0.603, -1.371, 2.584); force (0.850, 0.526, -0.507)
O9: at (-0.369, -0.006, 2.993); force (-0.058, -0.608, -0.048)
O10: at (0.857, -0.204, -0.453); force (-1.794, 0.975, -0.197)
H11: at (2.038, 0.053, -4.763); force (1.378, -0.331, -2.689)
H12: at (-1.367, 1.785, -1.867); force (-0.838, 0.934, -0.876)
H13: at (-1.700, 1.395, 0.901); force (-0.121, -0.008, -0.235)
H14: at (1.439, -0.613, 2.080); force (1.422, -0.182, 0.166)
H15: at (-0.205, -2.135, 3.249); force (-0.260, 0.197, 0.085)
H16: at (-1.560, -1.584, 2.071); force (0.738, 0.314, 0.390)

C[S@@](=O)COCOCC(F)F:

Energy above the relaxed shape: 9.093 eV

C1: at (-1.452, 2.403, 1.691); force (-3.651, 3.949, -1.380)
S2: at (-0.453, 1.348, 0.968); force (3.728, -7.626, -0.862)
O3: at (-0.384, -0.054, 1.684); force (-0.329, 3.419, -1.034)
C4: at (-1.512, 0.998, -0.445); force (4.222, -0.838, -2.288)
O5: at (-0.900, -0.216, -1.372); force (-13.105, -0.802, 10.558)
C6: at (0.029, -0.410, -2.090); force (9.128, 12.980, 3.054)
O7: at (1.397, -0.496, -1.007); force (-2.790, 0.273, -3.513)
C8: at (1.303, -1.800, -0.532); force (-6.824, 5.023, 5.393)
C9: at (2.091, -1.706, 0.572); force (3.272, -5.089, 4.004)
F10: at (2.112, -3.247, 1.275); force (-0.178, 3.246, -1.417)
F11: at (3.297, -1.525, 0.208); force (3.904, 0.232, -0.316)
H12: at (-0.886, 2.712, 2.520); force (0.186, 1.024, 1.284)
H13: at (-2.514, 2.196, 1.886); force (0.481, -0.520, 0.282)
H14: at (-1.495, 3.223, 0.826); force (0.250, -0.922, 2.125)
H15: at (-1.415, 1.910, -1.014); force (-0.646, 0.064, -0.797)
H16: at (-2.432, 0.720, -0.030); force (-1.361, -0.996, -0.346)
H17: at (-0.034, 0.731, -2.418); force (3.234, -1.665, -1.899)
H18: at (-0.144, -1.050, -2.726); force (-0.463, -7.283, -6.250)
H19: at (0.288, -2.132, 0.072); force (1.060, 1.485, -1.365)
H20: at (1.226, -2.421, -1.212); force (1.288, -6.539, -6.201)
H21: at (1.933, -1.082, 1.397); force (-1.406, 0.588, 0.971)

[SiH3][C@@H]1CCC=C1Oc1ccccc1:

Energy above the relaxed shape: 1.324 eV

Si1: at (0.819, 3.234, -0.925); force (-1.084, -1.790, 0.188)
C2: at (-0.765, 2.110, -0.491); force (1.501, 1.202, 0.327)
C3: at (-1.506, 2.608, 0.828); force (1.126, -0.532, -2.294)
C4: at (-2.019, 1.291, 1.394); force (-1.518, 1.045, 3.002)
C5: at (-1.115, 0.245, 0.846); force (-2.248, -3.144, 4.736)
C6: at (-0.435, 0.693, -0.128); force (1.351, 1.922, -2.794)
O7: at (0.417, 0.053, -0.930); force (1.089, -0.842, -0.772)
C8: at (0.651, -1.287, -0.614); force (2.387, 1.475, 1.550)
C9: at (1.722, -1.586, 0.280); force (0.397, 0.602, 0.528)
C10: at (1.971, -2.954, 0.573); force (2.184, 1.348, 0.520)
C11: at (1.221, -3.949, -0.060); force (-1.146, 3.244, -0.232)
C12: at (0.156, -3.614, -0.901); force (1.480, 1.836, 0.179)
C13: at (-0.062, -2.233, -1.233); force (-0.318, -2.987, 0.535)
H14: at (1.727, 3.114, 0.210); force (0.306, -0.050, 0.232)
H15: at (1.478, 2.789, -2.175); force (-0.043, 0.089, 0.102)
H16: at (0.431, 4.612, -1.026); force (-0.303, 0.762, -0.134)
H17: at (-1.389, 2.078, -1.373); force (-0.464, 0.184, -0.263)
H18: at (-0.742, 3.114, 1.407); force (-0.076, -0.179, 0.588)
H19: at (-2.235, 3.335, 0.533); force (-0.642, 0.298, 0.193)
H20: at (-2.021, 1.392, 2.572); force (0.028, -0.580, -2.151)
H21: at (-3.106, 1.163, 1.122); force (1.020, -0.139, 0.139)
H22: at (-1.066, -0.783, 1.331); force (-0.024, 1.478, -1.003)
H23: at (2.347, -0.698, 0.733); force (-1.373, -2.035, -0.941)
H24: at (2.920, -3.207, 1.219); force (-2.218, 0.384, -1.231)
H25: at (1.381, -4.907, 0.204); force (0.562, -3.132, 0.564)
H26: at (-0.353, -4.420, -1.345); force (-0.896, -0.532, -0.621)
H27: at (-0.804, -1.897, -1.890); force (-1.077, 0.075, -0.946)

O=C1OC[C@@H]([C@@H]2CO2)[C@@H]1F:

Energy above the relaxed shape: 2.476 eV

O1: at (-0.327, -3.101, -1.361); force (-0.050, -0.052, -0.059)
C2: at (-0.533, -2.034, -0.878); force (0.201, -0.216, 0.051)
O3: at (-1.772, -1.534, -0.655); force (0.041, 0.153, -0.003)
C4: at (-1.681, -0.209, -0.102); force (0.010, 0.125, 0.265)
C5: at (-0.278, 0.293, -0.453); force (0.094, -3.562, -1.654)
C6: at (0.373, 1.091, 0.484); force (-8.228, 9.876, -1.404)
C7: at (1.585, 1.427, 0.947); force (5.193, -0.317, 0.986)
O8: at (0.535, 0.940, 1.796); force (0.895, -2.411, 2.438)
C9: at (0.493, -1.006, -0.413); force (-0.445, -1.330, -0.821)
F10: at (1.598, -1.014, -1.225); force (0.002, 0.056, 0.049)
H11: at (-2.478, 0.385, -0.538); force (0.059, 0.029, 0.010)
H12: at (-1.814, -0.268, 0.978); force (-0.033, 0.019, -0.003)
H13: at (-0.267, 0.659, -1.482); force (0.210, 0.282, 0.289)
H14: at (-0.361, 2.296, 0.446); force (1.604, -2.725, -0.430)
H15: at (2.004, 2.377, 1.247); force (-0.394, 0.189, -0.565)
H16: at (2.287, 0.675, 0.610); force (0.831, -0.113, 0.854)
H17: at (0.804, -1.251, 0.606); force (0.011, -0.005, -0.001)